Reaction thermochemistry, calculated (isolated molecules, 298.15 K, machine-learned potential, ±0.8 kcal/mol):

{"reaction": "C=C(C)C=C=CCc1ccc(Cl)cc1 + chlorine, ClCl -> C=C(C)C=C=CCc1ccc(Cl)c(Cl)c1 + hydrogen chloride, Cl", "type": "chlorination of the aromatic ring", "heat_of_reaction_kcal_per_mol": -27.4, "gibbs_energy_of_reaction_kcal_per_mol": -26.5, "log10_k": 19.4}
{"reaction": "C=C(C)C=C=CCc1ccc(Cl)cc1 + chlorine, ClCl -> C=C(C)C=C=CC(Cl)c1ccc(Cl)cc1 + hydrogen chloride, Cl", "type": "chlorination of a saturated carbon", "heat_of_reaction_kcal_per_mol": -28.7, "gibbs_energy_of_reaction_kcal_per_mol": -28.0, "log10_k": 20.6}
{"reaction": "C=C(C)C=C=CCc1ccc(Cl)cc1 + 1,3-butadiene, C=CC=C -> C=C(C)C1CC=CCC1=CCc1ccc(Cl)cc1", "type": "Diels-Alder reaction with 1,3-butadiene", "heat_of_reaction_kcal_per_mol": -46.8, "gibbs_energy_of_reaction_kcal_per_mol": -31.0, "log10_k": 22.7}
{"reaction": "C=C(C)C=C=CCc1ccc(Cl)cc1 + water, O -> C=C(C)CC(O)=CCc1ccc(Cl)cc1", "type": "addition of water to the C=C bond", "heat_of_reaction_kcal_per_mol": -23.6, "gibbs_energy_of_reaction_kcal_per_mol": -11.9, "log10_k": 8.7}
{"reaction": "C=C(C)C=C=CCc1ccc(Cl)cc1 + bromine, BrBr -> CC(Br)(C=C=CCc1ccc(Cl)cc1)CBr", "type": "addition of bromine to the C=C bond", "heat_of_reaction_kcal_per_mol": -25.4, "gibbs_energy_of_reaction_kcal_per_mol": -12.7, "log10_k": 9.3}
{"reaction": "C=C(C)C=C=CCc1ccc(Cl)cc1 + hydrogen, [H][H] -> CC(C)C=C=CCc1ccc(Cl)cc1", "type": "hydrogenation of the C=C bond", "heat_of_reaction_kcal_per_mol": -26.2, "gibbs_energy_of_reaction_kcal_per_mol": -17.2, "log10_k": 12.6}
{"reaction": "C=C(C)C=C=CCc1ccc(Cl)cc1 + hydrogen bromide, Br -> C=C(C)C(Br)C=CCc1ccc(Cl)cc1", "type": "addition of hydrogen bromide to the C=C bond", "heat_of_reaction_kcal_per_mol": -24.5, "gibbs_energy_of_reaction_kcal_per_mol": -13.2, "log10_k": 9.6}
{"reaction": "C=C(C)C=C=CCc1ccc(Cl)cc1 + methane, C -> C=C(C)C=C=CC + Cc1ccc(Cl)cc1", "type": "exchange of groups with methane", "heat_of_reaction_kcal_per_mol": 2.6, "gibbs_energy_of_reaction_kcal_per_mol": -0.9, "log10_k": 0.7}